# Computed enthalpies of isomers of C12H20F2O (isolated molecules, 298.15 K, from a machine-learned potential, ±0.011 eV)

| isomer | relative enthalpy (eV) |
| --- | --- |
| CO[C@H]1C[C@H](C(F)F)C[C@H]2CCC[C@@H]2C1 | 0.000 |
| CO[C@H]1C[C@H](C(F)F)C[C@@H]2CCC[C@@H]2C1 | 0.006 |
| CO[C@H]1C[C@H](C(F)F)C[C@@H]2CCC[C@H]2C1 | 0.014 |
| CO[C@H]1C[C@H](C(F)F)C[C@H]2CCC[C@H]2C1 | 0.062 |